A relaxed molecule: calculated positions (Å); atoms in the order of the SMILES, hydrogens last

**C[C@@H](Br)[S@](C)=O**

C1: at (-0.391, -1.901, -0.426)
C2: at (-0.001, -0.451, -0.585)
Br3: at (-0.840, 0.333, -2.150)
S4: at (-0.546, 0.478, 0.887)
C5: at (0.373, 1.984, 0.555)
O6: at (0.144, -0.179, 2.022)
H7: at (-1.472, -2.000, -0.343)
H8: at (-0.050, -2.476, -1.283)
H9: at (0.071, -2.291, 0.480)
H10: at (1.073, -0.314, -0.695)
H11: at (0.188, 2.639, 1.402)
H12: at (0.022, 2.446, -0.364)
H13: at (1.430, 1.732, 0.501)

Bonds of each atom but hydrogen, with their lengths:
C1: C2 1.510, H7 1.089, H8 1.087, H9 1.089
C2: C1 1.510, Br3 1.941, S4 1.824, H10 1.088
Br3: C2 1.941
S4: C2 1.824, C5 1.795, O6 1.482
C5: S4 1.795, H11 1.087, H12 1.087, H13 1.088
O6: S4 1.482

C2 [C@@H]: H10, Br3, S4 clockwise seen from C1